Effects of one substituent, computed (isolated molecules, 298.15 K, machine-learned potential, ±0.6 kcal/mol)

**Bond dissociation enthalpy**

substituent: molecule | product | bond dissociation enthalpy (kcal/mol)
vinyl: C=CCC(CC=O)c1ccc(F)cc1 | [CH2]C=C + O=CC[CH]c1ccc(F)cc1 | 63.0
isopropyl: CC(C)CC(CC=O)c1ccc(F)cc1 | [CH2]C(C)C + O=CC[CH]c1ccc(F)cc1 | 77.1
H: CC(CC=O)c1ccc(F)cc1 | [CH3] + O=CC[CH]c1ccc(F)cc1 | 77.7
aminomethyl: NCCC(CC=O)c1ccc(F)cc1 | [CH2]CN + O=CC[CH]c1ccc(F)cc1 | 77.9
2-oxopropyl: CC(=O)CCC(CC=O)c1ccc(F)cc1 | [CH2]CC(C)=O + O=CC[CH]c1ccc(F)cc1 | 78.6
trifluoromethoxy: O=CCC(COC(F)(F)F)c1ccc(F)cc1 | O=CC[CH]c1ccc(F)cc1 + [CH2]OC(F)(F)F | 79.1

**Hydrolysis of the C(=O)-N bond with O**

substituent: molecule | product | reaction enthalpy (kcal/mol)
chloro: O=C(CP(=O)(O)O)NCCl | NCCl + O=C(O)CP(=O)(O)O | 3.5
trifluoromethyl: O=C(CP(=O)(O)O)NCC(F)(F)F | NCC(F)(F)F + O=C(O)CP(=O)(O)O | 5.5
methylthio: CSCNC(=O)CP(=O)(O)O | CSCN + O=C(O)CP(=O)(O)O | 8.5
dimethylamino: CN(C)CNC(=O)CP(=O)(O)O | CN(C)CN + O=C(O)CP(=O)(O)O | 9.8
H: CNC(=O)CP(=O)(O)O | CN + O=C(O)CP(=O)(O)O | 9.9
methyl: CCNC(=O)CP(=O)(O)O | CCN + O=C(O)CP(=O)(O)O | 10.2
ethyl: CCCNC(=O)CP(=O)(O)O | CCCN + O=C(O)CP(=O)(O)O | 10.7
tert-butyl: CC(C)(C)CNC(=O)CP(=O)(O)O | CC(C)(C)CN + O=C(O)CP(=O)(O)O | 11.4

**Proton affinity**

substituent: molecule | product | proton affinity (kcal/mol)
mercapto: O=CN(CS)CC(F)(F)F | [OH+]=CN(CS)CC(F)(F)F | 199.6
hydroxy: O=CN(CO)CC(F)(F)F | OCN(C=[OH+])CC(F)(F)F | 200.4
H: CN(C=O)CC(F)(F)F | CN(C=[OH+])CC(F)(F)F | 203.4
silyl: O=CN(C[SiH3])CC(F)(F)F | [OH+]=CN(C[SiH3])CC(F)(F)F | 206.0
oxiranyl: O=CN(CC1CO1)CC(F)(F)F | [OH+]=CN(CC1CO1)CC(F)(F)F | 209.4
trimethylsilyl: C[Si](C)(C)CN(C=O)CC(F)(F)F | C[Si](C)(C)CN(C=[OH+])CC(F)(F)F | 210.6
carboxymethyl: O=CN(CCC(=O)O)CC(F)(F)F | O=C(O)CCN(C=[OH+])CC(F)(F)F | 213.4